Isomers, calculated (gas phase, 298.15 K, from a machine-learned potential, ±0.3 kcal/mol):

**C9H15NO3**

isomer	relative enthalpy (kcal/mol)
O=C(O)[C@H]1NCC[C@@H]2OCCC[C@H]21	1.2
O=C(O)[C@H]1NCC[C@H]2OCCC[C@@H]21	0.0
O=C(O)[C@H]1NCC[C@H]2OCCC[C@H]21	3.1
O=C(O)[C@H]1NCC[C@@H]2OCCC[C@@H]21	0.4

**C14H16BrN3O4**

isomer	relative enthalpy (kcal/mol)
CCO[C@H]1CCN[C@@H](C(=O)Oc2ccc(Br)c3nonc23)C1	0.0
CCO[C@H]1CCN[C@H](C(=O)Oc2ccc(Br)c3nonc23)C1	0.9